# Geometry, calculated (isolated molecules, Å, at the energy minimum)

## C=C[C@@H]1COC[C@@H]2SCC[C@@H]12, C9H14OS

Rotational constants (GHz): 1.430, 0.787, 0.535

25
C=C[C@@H]1COC[C@@H]2SCC[C@@H]12 C9H14OS
H 0.6968 -1.0570 0.4694
H -1.7064 -1.6421 0.7001
H -0.6436 -0.2091 2.5263
H -1.1968 1.2502 -0.1304
C -1.2300 1.7951 2.4313
H 0.0015 0.3635 -2.1166
H 1.3973 1.7326 -0.5124
C -1.9318 -0.7605 0.0837
H -1.5070 2.6438 1.8197
S 2.0388 -0.9127 -2.0504
C -0.9182 0.6219 1.8821
H 3.5143 0.7581 -1.1097
H -1.2153 1.9373 3.5020
C -0.6820 -1.6071 -1.7298
O -1.9404 -1.1240 -1.2840
H -0.8155 -1.8870 -2.7720
C 1.6317 0.8031 0.0112
H -0.3820 -2.4938 -1.1581
H -2.9421 -0.4300 0.3143
C 2.7806 0.0750 -0.6903
C 0.3425 -0.5067 -1.5509
H 3.2851 -0.6061 -0.0081
C -0.9164 0.3428 0.4129
C 0.4447 -0.1391 -0.0797
H 1.8944 1.0517 1.0392

## C=C[C@@H]1COCC[C@@H](Cl)[C@@H]1NC(C)=O, C10H16ClNO2

Rotational constants (GHz): 0.635, 0.494, 0.444

30
C=C[C@@H]1COCC[C@@H](Cl)[C@@H]1NC(C)=O C10H16ClNO2
H -0.4304 -0.8298 -4.4608
C 1.1813 -1.6952 1.5707
H 1.3795 -1.0725 -1.2827
H 0.7450 0.1184 2.5796
H 0.0036 -2.8517 -0.6291
H -1.4184 -1.8310 -0.4197
H 0.5956 1.3598 -1.0429
H 1.6166 1.7100 1.0385
C -0.3410 -1.8805 -0.2615
C 1.5166 -0.2537 1.9017
H -1.2086 0.1801 0.9549
C -0.3663 -0.6047 -2.3671
H 1.2752 -2.3092 2.4654
H 1.8570 -2.1000 0.8126
H -2.9003 1.4251 1.6857
C 0.3555 -0.7705 -1.0633
C -1.2980 2.1569 0.4017
C 0.1327 -0.9634 -3.5485
H -2.4203 3.1205 1.9236
O -0.7496 3.0881 -0.1600
C 0.4323 0.5688 -0.3121
C 1.5847 0.6766 0.7006
Cl 3.1478 0.4340 -0.1607
H 1.1231 -1.3919 -3.6311
N -0.8212 0.8804 0.3445
H -1.3607 -0.1722 -2.3096
O -0.1719 -1.7932 1.1422
H -3.3522 2.6680 0.5046
H 2.4658 -0.2025 2.4353
C -2.5735 2.3352 1.1877

## C=C[C@@H]1COCC[C@H](Cl)[C@@H]1NC(C)=O, C10H16ClNO2

Rotational constants (GHz): 0.627, 0.594, 0.434

30
C=C[C@@H]1COCC[C@H](Cl)[C@@H]1NC(C)=O C10H16ClNO2
O -1.2222 -0.8102 1.6634
C -1.7034 -1.9257 0.9291
H -2.6440 0.6494 1.3086
H 3.8251 1.4981 1.0463
H 0.2752 -2.6361 0.6035
H -2.6159 -1.6647 0.3845
H -1.0060 1.1761 1.7120
H -0.9262 -3.4262 -0.3992
C -1.2706 0.6377 -0.3596
H 0.3946 0.3952 -1.7019
C 3.2978 0.5497 1.0059
C 2.2868 0.6046 -0.1120
C -0.2759 -1.5380 -1.1512
O 2.5446 1.1043 -1.1930
C 0.0203 -0.0753 -0.7943
H 0.6428 2.4361 -1.4531
H -1.9617 -2.6921 1.6587
H -0.4574 3.9117 -1.3081
C -0.6213 -2.4607 0.0065
Cl 1.1375 -2.2320 -2.0099
H -2.0896 0.1906 -0.9333
H -1.0816 -1.5397 -1.8843
H -2.2232 2.6095 -0.3647
N 1.0785 0.0490 0.1790
H 0.9180 -0.3359 1.0941
H 2.8475 0.3355 1.9730
C -1.5803 0.4537 1.1342
H 4.0215 -0.2302 0.7744
C -1.2970 2.1157 -0.6445
C -0.3141 2.8503 -1.1639

## C=C[C@@H]1COCC[C@@H]1O[C@H](CS)SC, C10H18O2S2

Rotational constants (GHz): 0.757, 0.374, 0.324

32
C=C[C@@H]1COCC[C@@H]1O[C@H](CS)SC C10H18O2S2
C 3.5900 0.0473 1.2759
H 4.2659 -0.7583 1.5514
H -1.2486 0.4626 -1.5883
H -3.8650 0.3517 0.8622
H 2.3288 1.9686 -0.1266
H -0.7821 -0.2244 2.1052
H -0.7649 -2.8612 0.5532
H 0.6223 -1.2647 1.8108
C -1.2550 -2.1199 1.1988
H -1.4986 -2.5981 2.1445
O 0.7146 0.9176 0.2852
C -2.2922 -1.1224 -0.6412
C 1.8401 1.0830 -0.5370
C -0.1024 -0.2373 0.0740
C 1.5430 1.3923 -2.0053
H -1.8020 -1.8313 -1.3212
H 0.4129 -0.9258 -0.5984
C -3.2793 1.2567 0.7875
H 2.7339 0.0460 1.9459
S 1.1199 0.0130 -3.1071
H 4.1162 0.9967 1.3439
S 3.0493 -0.2676 -0.4145
C -2.1043 1.2902 0.1595
H -1.5429 2.2172 0.1506
H 0.6861 2.0644 -2.0413
C -0.3323 -0.9278 1.4035
H -3.2827 -0.9002 -1.0332
H 2.3377 -0.5404 -3.1306
C -1.4465 0.1450 -0.5585
H -3.6727 2.1462 1.2592
O -2.4875 -1.7336 0.6200
H 2.3983 1.9148 -2.4282

## C=C[C@@H]1COCC[C@H]1O[C@@H](CS)SC, C10H18O2S2

Rotational constants (GHz): 0.633, 0.384, 0.290

32
C=C[C@@H]1COCC[C@H]1O[C@@H](CS)SC C10H18O2S2
C 0.7907 -2.5008 1.9076
S -2.5841 0.6540 -1.0134
H 2.1024 -0.1485 0.0547
H -0.7396 -1.2068 -0.0087
H 1.0023 -0.4167 2.3677
H -2.1056 2.8383 -1.9536
C -1.7691 1.8192 -2.1238
H -2.0368 1.5227 -3.1351
H -2.9034 2.6883 1.0190
H 1.7163 0.4585 -3.5766
C 1.1199 -0.5094 -1.8012
C 1.8021 -2.2580 -0.1802
O 1.9954 -2.6082 1.1735
H 2.7573 -2.3989 -0.6807
H 0.2783 -1.0078 -2.2744
H 0.0398 -3.1814 1.4844
S -1.2311 2.6906 2.6802
C 0.0589 -0.6173 0.4604
C 0.2702 -1.0733 1.8942
O -0.3008 0.7602 0.4100
H 1.0168 -2.8280 2.9195
C 1.8986 0.2937 -2.5243
C -1.8465 2.4326 0.9949
C 1.3318 -0.8096 -0.3509
H -0.6908 1.7436 -2.0043
H -0.6587 -1.0057 2.4637
C -1.6787 1.0008 0.5306
H 0.0350 2.3565 2.4110
H -1.3385 3.1093 0.3116
H 2.7370 0.8110 -2.0763
H 1.0688 -2.9357 -0.6401
H -2.1378 0.3268 1.2605

## C=C[C@@H]1COCC[C@H]1O[C@H](CS)SC, C10H18O2S2

Rotational constants (GHz): 0.648, 0.390, 0.278

32
C=C[C@@H]1COCC[C@H]1O[C@H](CS)SC C10H18O2S2
H -3.1020 0.5125 -3.1096
H 0.0555 -0.3534 -2.4559
H -2.5456 0.7258 3.3340
H 3.1181 1.1514 2.1847
H -3.3057 -0.7556 0.5444
H 2.3679 0.4819 -2.2911
H 3.6414 -0.7512 0.7789
C 1.4905 -0.5730 0.6708
O 3.0566 -1.0695 -1.1237
C 2.1694 -0.5835 -2.1124
H 3.0739 0.6986 -0.0682
C 1.2789 0.1099 1.9891
H 0.5338 0.9742 -0.4787
O -0.8538 -0.4494 0.0847
C 2.8863 -0.3717 0.0936
H -3.6862 0.8682 1.1202
C -3.0160 0.1958 -2.0735
H 1.9035 1.3715 3.5494
C 0.4610 -0.1128 -0.3625
S -2.5424 -0.4787 2.7527
C 0.7196 -0.7781 -1.7011
C -1.6996 0.6378 0.3310
C -2.9108 0.1087 1.0756
H -2.4161 -0.7105 -2.0249
H 2.3962 -1.1295 -3.0250
H -4.0105 0.0105 -1.6760
H -1.1932 1.4058 0.9260
H 0.3235 -0.0904 2.4608
C 2.1469 0.9190 2.5989
H 1.3353 -1.6482 0.8074
H 0.5033 -1.8441 -1.6089
S -2.1795 1.5281 -1.1908